Calculated isomers (isolated molecules, 298.15 K)

C11H18BF3N2O2 (±1.2 kJ/mol)

isomer,enthalpy above the lowest of these (kJ/mol)
OB(O)[C@@H]1CC[C@@H](/N=C/[C@]2(C(F)(F)F)CCCN2)C1,0.0
OB(O)[C@@H]1CC[C@H](/N=C/[C@@]2(C(F)(F)F)CCCN2)C1,1.3
OB(O)[C@@H]1CC[C@@H](/N=C/[C@@]2(C(F)(F)F)CCCN2)C1,7.4
OB(O)[C@@H]1CC[C@H](/N=C/[C@]2(C(F)(F)F)CCCN2)C1,11.6

C4H7N2OP (±1.5 kJ/mol)

isomer,enthalpy above the lowest of these (kJ/mol)
N#CC[P@@H]CC(N)=O,0.0
N#CCC[P@@H]C(N)=O,17.1
CP(C)c1nnco1,104.3
CP(C)c1ncno1,129.8
CP(C)c1ncon1,132.3
CP(C)c1cnno1,190.3
CP(C)c1conn1,190.5
CP(C)c1cnon1,240.2

C9H11FO2 (±2 kJ/mol)

isomer,enthalpy above the lowest of these (kJ/mol)
COc1ccc(CCO)c(F)c1,0.0
CCOc1cccc(F)c1OC,50.1
C#C[C@@]1(C(=O)OC)C[C@H]1CCF,173.7

C10H20N4S (±3 kJ/mol)

isomer,enthalpy above the lowest of these (kJ/mol)
CC(C)(S)[C@@]12NCN[C@@]13CCN[C@H]3CN2,0.0
C[C@@H]1N[C@@H](/N=N/C2CCNCC2)CCS1,79.8

C15H25N3OS (±4 kJ/mol)

isomer,enthalpy above the lowest of these (kJ/mol)
Cn1ccc(NC[C@@H]2CCCCO[C@H]3CSCC[C@H]23)n1,0.0
CS[C@@H]1[C@@H](OCc2cnccn2)C[C@@H](C)C[C@H]1N(C)C,6.8

C10H13NO (±2 kJ/mol)

isomer,enthalpy above the lowest of these (kJ/mol)
C=Cc1cccc(CCCO)n1,0.0
C#CN1CC[C@@H](C2CC2)CC1=O,191.2

C9H12F2O2S (±3 kJ/mol)

isomer,enthalpy above the lowest of these (kJ/mol)
COC(CC(F)F)(OC)c1cccs1,0.0
COC(Cc1cccs1)(OC)C(F)F,17.0

C9H11N (±0.8 kJ/mol)

isomer,enthalpy above the lowest of these (kJ/mol)
C#CCC/C(C#CC)=N/C,0.0
C#CCC/C(C#CC)=N\C,16.9